Conformers of O=C(N[C@@H]1CCCc2ccc3ncncc3c21)c1c[nH]cn1, computed (gas phase, atoms numbered as in the SMILES, hydrogens last, machine-learned potential, ±0.4 kJ/mol)

conformer: shape, ΔE (kJ/mol)
1: O1-C2-N3-C4 -1°; C2-N3-C4-C5 -110°; O1-C2-C18-C19 -2°, 0.00
2: O1-C2-N3-C4 1°; C2-N3-C4-C5 -89°; O1-C2-C18-C19 0°, 0.54
3: O1-C2-N3-C4 -6°; C2-N3-C4-C5 -107°; O1-C2-C18-C19 -3°, 7.01
4: O1-C2-N3-C4 -4°; C2-N3-C4-C5 89°; O1-C2-C18-C19 0°; hydrogen bond N3-H···N22 2.23 Å, 16.15
5: O1-C2-N3-C4 1°; C2-N3-C4-C5 70°; O1-C2-C18-C19 3°, 16.30